**Deprotonation enthalpies (computed, isolated molecules, 298.15 K, from a machine-learned potential, ±0.02 eV)**

**CSC1CCCNCC1**

ion formed,atom,deprotonation enthalpy (eV)
CSC1CCC[N-]CC1,N,16.700

**CC(=O)Oc1ccc(CF)cc1**

ion formed,atom,deprotonation enthalpy (eV)
[CH2-]C(=O)Oc1ccc(CF)cc1,C,15.532

**ON=Cc1nnoc1CCC12CCCCC1NCCC2**

ion formed,atom,deprotonation enthalpy (eV)
[O-]N=Cc1nnoc1CCC12CCCCC1NCCC2,O,14.952
ON=Cc1nnoc1CCC12CCCCC1[N-]CCC2,N,16.538

**CCCC(=O)N(C)COC(C)=O**

ion formed,atom,deprotonation enthalpy (eV)
[CH2-]C(=O)OCN(C)C(=O)CCC,C,15.637
CC[CH-]C(=O)N(C)COC(C)=O,C,15.886

**CN(COC(F)(F)F)C1CCCC2COCCC21B(O)O**

ion formed,atom,deprotonation enthalpy (eV)
CN(COC(F)(F)F)C1CCCC2COCCC21B([O-])O,O,14.970

**NC(C(=O)NCF)c1ccncc1**

ion formed,atom,deprotonation enthalpy (eV)
N[C-](C(=O)NCF)c1ccncc1,C,14.828
NC(C(=O)[N-]CF)c1ccncc1,N,14.837
[NH-]C(C(=O)NCF)c1ccncc1,N,15.744

**NCC(=O)NCF**

ion formed,atom,deprotonation enthalpy (eV)
NCC(=O)[N-]CF,N,15.225
N[CH-]C(=O)NCF,C,16.055

**CS(=O)(=O)COC(=O)C[N+](=O)[O-]**

ion formed,atom,deprotonation enthalpy (eV)
CS(=O)(=O)COC(=O)[CH-][N+](=O)[O-],C,13.978
[CH2-]S(=O)(=O)COC(=O)C[N+](=O)[O-],C,15.273
CS(=O)(=O)[CH-]OC(=O)C[N+](=O)[O-],C,15.330